Calculated conformers of O=C(/C=C/[C@H](O)Br)c1ccc([N+](=O)[O-])cc1 (gas phase, atoms numbered as in the SMILES, hydrogens last, from a machine-learned potential, ±0.1 kcal/mol):

| conformer | shape | energy above the lowest (kcal/mol) |
| --- | --- | --- |
| 1 | O1-C2-C3-C4 12°; C3-C4-C5-O6 3°; C4-C5-O6-H20 178°; O1-C2-C8-C9 -162°; C10-C11-N12-O13 1° | 0.00 |
| 2 | O1-C2-C3-C4 151°; C3-C4-C5-O6 1°; C4-C5-O6-H20 177°; O1-C2-C8-C9 -30°; C10-C11-N12-O13 179° | 0.68 |
| 3 | O1-C2-C3-C4 -151°; C3-C4-C5-O6 -132°; C4-C5-O6-H20 180°; O1-C2-C8-C9 30°; C10-C11-N12-O13 3° | 1.20 |
| 4 | O1-C2-C3-C4 -152°; C3-C4-C5-O6 5°; C4-C5-O6-H20 179°; O1-C2-C8-C9 -144°; C10-C11-N12-O13 1° | 1.41 |
| 5 | O1-C2-C3-C4 154°; C3-C4-C5-O6 -133°; C4-C5-O6-H20 -179°; O1-C2-C8-C9 -32°; C10-C11-N12-O13 -1° | 1.55 |